Electron affinities of radicals, calculated (gas phase, 298.15 K, ±2 kJ/mol)

radical: anion | electron affinity (kJ/mol)
CN(C)C([O])C(O)C=O: CN(C)C([O-])C(O)C=O | 297.9
CN(C)C(O)[C](O)C=O: CN(C)C(O)[C-](O)C=O | 175.6
CN(C)C(O)C([O])C=O: CN(C)C(O)C([O-])C=O | 284.1
CCOC1CC1C[O]: CCOC1CC1C[O-] | 197.8
[O]C1CN(O)CCO1: [O-]C1CN(O)CCO1 | 249.6
[O]N1CCOC(O)C1: [O-]N1CCOC(O)C1 | 98.0